Vibrations, computed (isolated molecules, harmonic)

O/N=C\[C@@H]1CN[C@@H](C(F)(F)F)C1, C6H9F3N2O

Harmonic vibrations (cm^-1): 40, 64, 83, 112, 177, 218, 267, 300, 350, 369, 420, 433, 526, 561, 584, 596, 676, 697, 747, 807, 846, 880, 906, 932, 962, 975, 990, 1007, 1098, 1135, 1150, 1182, 1205, 1219, 1237, 1251, 1283, 1311, 1321, 1333, 1348, 1376, 1395, 1410, 1466, 1507, 1533, 1706, 3014, 3070, 3086, 3090, 3105, 3151, 3181, 3568, 3848
Zero-point energy: 101.6 kcal/mol
Entropy at 298.15 K (vibrations below 60 cm^-1 counted as 60): 436.5 J/(mol K)
Rotational constants (GHz): 2.045, 0.507, 0.463

CC(=O)CCC(=O)/N=C/c1cccs1, C10H11NO2S

Harmonic vibrations (cm^-1): 18, 25, 52, 66, 88, 99, 113, 131, 209, 225, 281, 312, 334, 411, 458, 494, 500, 571, 580, 622, 635, 653, 709, 728, 765, 782, 829, 854, 873, 897, 925, 948, 992, 1005, 1021, 1066, 1089, 1101, 1182, 1194, 1243, 1257, 1264, 1278, 1355, 1365, 1386, 1408, 1410, 1448, 1458, 1469, 1474, 1487, 1567, 1666, 1766, 1773, 3039, 3044, 3060, 3081, 3084, 3115, 3130, 3165, 3214, 3230, 3252
Zero-point energy: 120.5 kcal/mol
Entropy at 298.15 K (vibrations below 60 cm^-1 counted as 60): 507.4 J/(mol K)
Rotational constants (GHz): 0.991, 0.373, 0.328

CC(=O)CCC(=O)/N=C\c1cccs1, C10H11NO2S

Harmonic vibrations (cm^-1): 26, 42, 44, 70, 104, 124, 144, 157, 198, 234, 269, 324, 381, 418, 472, 484, 527, 552, 571, 601, 639, 670, 727, 758, 774, 788, 840, 862, 878, 895, 937, 964, 970, 1001, 1040, 1079, 1082, 1096, 1138, 1165, 1197, 1222, 1256, 1288, 1375, 1385, 1394, 1409, 1442, 1452, 1463, 1466, 1474, 1486, 1563, 1701, 1744, 1771, 3042, 3046, 3058, 3104, 3109, 3113, 3115, 3164, 3226, 3243, 3255
Zero-point energy: 121.0 kcal/mol
Entropy at 298.15 K (vibrations below 60 cm^-1 counted as 60): 498.6 J/(mol K)
Rotational constants (GHz): 1.178, 0.366, 0.304

2-dimethylphosphinofuran (CP(C)c1ccco1), C6H9OP

Harmonic vibrations (cm^-1): 53, 111, 156, 196, 210, 253, 300, 347, 456, 608, 658, 690, 724, 759, 832, 840, 886, 894, 898, 916, 920, 974, 1024, 1096, 1146, 1185, 1239, 1315, 1330, 1404, 1465, 1472, 1477, 1484, 1506, 1598, 3034, 3036, 3124, 3124, 3133, 3133, 3257, 3267, 3286
Zero-point energy: 85.5 kcal/mol
Entropy at 298.15 K (vibrations below 60 cm^-1 counted as 60): 384.7 J/(mol K)
Rotational constants (GHz): 3.583, 1.144, 1.118

C=C[C@H]1CC[C@@H](S)CC1, C8H14S

Harmonic vibrations (cm^-1): 74, 78, 164, 183, 198, 269, 324, 330, 354, 431, 461, 497, 585, 676, 714, 794, 814, 871, 899, 933, 941, 950, 959, 1011, 1022, 1053, 1090, 1098, 1105, 1170, 1180, 1210, 1239, 1279, 1299, 1322, 1328, 1330, 1350, 1374, 1385, 1392, 1401, 1465, 1481, 1488, 1493, 1502, 1692, 2704, 3003, 3012, 3025, 3032, 3038, 3073, 3077, 3081, 3084, 3087, 3130, 3142, 3233
Zero-point energy: 127.2 kcal/mol
Entropy at 298.15 K (vibrations below 60 cm^-1 counted as 60): 402.4 J/(mol K)
Rotational constants (GHz): 2.787, 0.773, 0.746

C=C[C@H]1CC[C@H](S)CC1, C8H14S

Harmonic vibrations (cm^-1): 72, 78, 187, 205, 224, 243, 288, 298, 359, 415, 460, 489, 523, 678, 724, 798, 823, 905, 910, 920, 935, 963, 976, 1015, 1020, 1044, 1074, 1113, 1117, 1167, 1194, 1238, 1254, 1275, 1304, 1317, 1319, 1327, 1332, 1373, 1376, 1383, 1395, 1466, 1484, 1489, 1494, 1503, 1693, 2692, 3006, 3012, 3016, 3020, 3022, 3037, 3077, 3080, 3090, 3094, 3128, 3143, 3233
Zero-point energy: 127.1 kcal/mol
Entropy at 298.15 K (vibrations below 60 cm^-1 counted as 60): 402.9 J/(mol K)
Rotational constants (GHz): 3.972, 0.640, 0.585